**Bond lengths and angles, computed (gas phase, atoms numbered as in the SMILES, hydrogens last)**

**C#Cc1nc(OC)cs1**

bond,length (Å)
C1#C2,1.207
C2-C3,1.418
C3:N4,1.315
N4:C5,1.357
C5-O6,1.342
O6-C7,1.427
C5:C8,1.372
C8:S9,1.703
S9:C3,1.719

angle,value (degrees)
C1-C2-C3,178.2
C2-C3-N4,124.3
C2-C3-S9,120.9
N4-C3-S9,114.7
C3-N4-C5,109.9
N4-C5-O6,121.2
N4-C5-C8,116.5
O6-C5-C8,122.3
C5-O6-C7,115.7
C5-C8-S9,109.1
C8-S9-C3,89.8

**C#Cc1nc(S)cs1**

bond,length (Å)
C1#C2,1.206
C2-C3,1.419
C3:N4,1.311
N4:C5,1.367
C5-S6,1.755
C5:C7,1.368
C7:S8,1.707
S8:C3,1.724

angle,value (degrees)
C1-C2-C3,178.0
C2-C3-N4,124.4
C2-C3-S8,120.7
N4-C3-S8,114.9
C3-N4-C5,110.1
N4-C5-S6,119.8
N4-C5-C7,115.9
S6-C5-C7,124.3
C5-C7-S8,109.7
C7-S8-C3,89.4

**C#Cc1nc([N+](=O)[O-])cs1**

bond,length (Å)
C1#C2,1.205
C2-C3,1.419
C3:N4,1.308
N4:C5,1.351
C5-N6,1.458
N6=O7,1.226
N6-O8,1.215
C5:C9,1.363
C9:S10,1.700
S10:C3,1.736

angle,value (degrees)
C1-C2-C3,177.7
C2-C3-N4,124.8
C2-C3-S10,120.3
N4-C3-S10,114.8
C3-N4-C5,108.9
N4-C5-N6,119.5
N4-C5-C9,118.4
N6-C5-C9,122.2
C5-N6-O7,115.9
C5-N6-O8,118.0
O7-N6-O8,126.1
C5-C9-S10,108.3
C9-S10-C3,89.6

**C#Cc1nccs1**

bond,length (Å)
C1#C2,1.206
C2-C3,1.420
C3:N4,1.309
N4:C5,1.367
C5:C6,1.365
C6:S7,1.706
S7:C3,1.730

angle,value (degrees)
C1-C2-C3,177.9
C2-C3-N4,124.7
C2-C3-S7,120.5
N4-C3-S7,114.8
C3-N4-C5,110.1
N4-C5-C6,115.9
C5-C6-S7,109.9
C6-S7-C3,89.3

**C=Cc1csc(-c2ccccc2)n1**

bond,length (Å)
C1=C2,1.336
C2-C3,1.458
C3:C4,1.368
C4:S5,1.709
S5:C6,1.737
C6-C7,1.468
C7:C8,1.397
C8:C9,1.387
C9:C10,1.392
C10:C11,1.390
C11:C12,1.389
C6:N13,1.302
N13:C3,1.376
C12:C7,1.395

angle,value (degrees)
C1-C2-C3,123.7
C2-C3-C4,124.8
C2-C3-N13,120.6
C4-C3-N13,114.6
C3-C4-S5,110.4
C4-S5-C6,89.3
S5-C6-C7,122.1
S5-C6-N13,114.1
C7-C6-N13,123.7
C6-C7-C8,119.2
C6-C7-C12,121.5
C8-C7-C12,119.4
C7-C8-C9,120.1
C8-C9-C10,120.3

**C=Cc1csc(Br)n1**

bond,length (Å)
C1=C2,1.335
C2-C3,1.457
C3:C4,1.368
C4:S5,1.714
S5:C6,1.724
C6-Br7,1.868
C6:N8,1.287
N8:C3,1.385

angle,value (degrees)
C1-C2-C3,123.7
C2-C3-C4,125.0
C2-C3-N8,120.3
C4-C3-N8,114.7
C3-C4-S5,110.5
C4-S5-C6,88.3
S5-C6-Br7,119.9
S5-C6-N8,116.5
Br7-C6-N8,123.6
C6-N8-C3,109.9